## Dissociation curves, calculated (gas phase, molecules kept rigid in the shapes that they have in contact, zero with the same shapes far apart, from a machine-learned potential, ±0.1 kcal/mol)

### [C-]#N and CC(C)=O, N···H

distance (Å)	interaction energy (kcal/mol)
1.87	-10.5
2.07	-12.8
2.27	-13.4
2.47	-13.0
2.67	-12.2
2.97	-10.8
3.27	-9.4
3.77	-7.3
4.27	-5.8
5.27	-3.8
6.27	-2.7
8.27	-1.6

### O=C(Br)[C@@H]1CO1 and c1ccoc1, Br···C

distance (Å)	interaction energy (kcal/mol)
3.39	-2.5
3.59	-4.4
3.79	-4.8
3.99	-4.6
4.19	-4.1
4.49	-3.2
4.79	-2.5
5.29	-1.6
5.79	-1.0
6.79	-0.5
7.79	-0.3
9.79	-0.1

### C[C@@H](O)/C=C/S and c1ccsc1, S···S

distance (Å)	interaction energy (kcal/mol)
3.80	-4.0
4.00	-5.1
4.20	-5.5
4.40	-5.3
4.60	-4.9
4.90	-4.1
5.20	-3.3
5.70	-2.2
6.20	-1.5
7.20	-0.6
8.20	-0.3
10.20	-0.1

### [SiH3]C[SiH2]S and O, S···H

distance (Å)	interaction energy (kcal/mol)
2.12	-2.7
2.32	-4.4
2.52	-4.8
2.72	-4.6
2.92	-4.1
3.22	-3.2
3.52	-2.4
4.02	-1.4
4.52	-0.9
5.52	-0.3
6.52	-0.1
8.52	0.0

### Br/C=C/[C@@H]1CO1 and CN(C)C, H···N

distance (Å)	interaction energy (kcal/mol)
1.81	-2.0
2.01	-4.7
2.21	-5.3
2.41	-5.0
2.61	-4.3
2.91	-3.2
3.21	-2.2
3.71	-1.2
4.21	-0.6
5.21	-0.2
6.21	0.0
8.21	0.0

### C#C/C(C)=C/[SiH3] and CC=O, Si···O

distance (Å)	interaction energy (kcal/mol)
2.93	-2.1
3.13	-3.6
3.33	-4.0
3.53	-3.8
3.73	-3.3
4.03	-2.6
4.33	-1.9
4.83	-1.2
5.33	-0.7
6.33	-0.3
7.33	-0.1
9.33	0.0